Enthalpies of isomers, computed (gas phase, 298.15 K)

C7H8N2O2S (±0.5 kcal/mol):

isomer: enthalpy above the lowest of these (kcal/mol)
O=C(O)[C@@H](NS)c1ccncc1: 10.2
NCC(=O)O/N=C\c1cccs1: 44.5
CC(=O)NCC(=O)c1ccsn1: 0.0
N/C=N\OC(=O)Cc1cccs1: 37.2
CC(=O)Nc1sccc1/C=N/O: 31.2

C13H14F3N (±0.3 kcal/mol):

C=C(/C=C/c1ccc(C(F)(F)F)cc1)N(C)C: 0.0
C=C(/C=C\c1ccc(C(F)(F)F)cc1)N(C)C: 2.8

C15H13FO2 (±0.8 kcal/mol):

O=C1[C@H](c2ccc(F)cc2)CC[C@@H]1c1ccco1: 0.0
O=C[C@@H](Cc1ccc(F)cc1)Oc1ccccc1: 1.4

C10H10N2O4 (±0.3 kcal/mol):

NC(=O)[C@@H](O)/C=C/c1ccc([N+](=O)[O-])cc1: 0.0
NC(=O)[C@@H](O)/C=C\c1ccc([N+](=O)[O-])cc1: 1.6